Calculated geometry (isolated molecules, Å, at the energy minimum)

30
C9H20O
C 0.2570 0.5124 -0.4011
H 3.1449 1.9165 -1.6420
H 0.2294 -0.9796 1.1662
C -3.2676 0.8288 1.5526
H -3.3737 -1.9559 1.2604
H 1.9091 2.6636 -0.6240
H -3.2677 1.6632 2.2485
C -0.2843 -0.7646 0.2265
O -1.9474 0.3456 1.4853
H 2.3932 0.9944 1.2427
C -2.3116 -2.0132 1.0281
H -0.1188 -1.6178 -0.4347
H 1.8681 -1.5692 -1.4358
C 2.0937 1.8732 -1.3531
C 2.0440 -0.5647 -1.8201
H 3.6694 0.3466 0.2080
C -1.7706 -0.6858 0.5240
H -1.7762 -2.3106 1.9293
C 2.6123 0.2614 0.4645
H -0.3169 0.7270 -1.3098
H 2.4514 -0.7330 0.8803
H 3.0879 -0.5094 -2.1330
C 1.7469 0.5045 -0.7703
H -2.3038 -0.3982 -0.3936
H 0.0717 1.3401 0.2868
H 1.4202 -0.4241 -2.7047
H -2.1767 -2.7860 0.2717
H 1.4906 2.0826 -2.2383
H -3.9687 0.0718 1.9130
H -3.6058 1.1804 0.5725
SMILES: CO[C@H](C)CCC(C)(C)C

18
C5H11ClO
H -1.5596 0.6975 1.8245
H -1.5960 2.2025 0.1883
H 0.1120 0.4535 2.3435
O 0.1302 1.1277 -0.2632
H -1.5848 1.3868 -1.3913
H -0.9803 -0.9292 2.1619
H 1.5904 -0.2870 -1.7308
H 0.7413 -1.9867 0.6579
C 1.4261 -1.2359 -1.2319
H 2.3292 -1.8362 -1.2715
C -0.6980 0.0372 1.7452
H -1.0683 -0.5399 -0.2940
C -0.9686 1.9171 -0.6595
Cl 0.2016 -2.1159 -2.2023
C 0.9601 -1.0255 0.1916
H -0.5676 2.8175 -1.1155
H 1.7834 -0.5645 0.7445
C -0.2509 -0.1189 0.3028
SMILES: CO[C@H](C)CCCl

25
C7H15NO2
H 2.2655 1.1067 -3.6221
H -1.9935 -1.6616 -0.1400
C 0.7875 0.6198 2.5085
H -1.8849 0.8335 -0.6116
H -1.5304 -2.5660 2.1069
C -0.5992 -2.0019 2.1434
H -1.5105 -0.1059 1.6928
H 2.3428 1.6334 -1.9274
H -1.6711 -0.2024 -2.0157
H 0.7182 0.8038 -0.6596
O -0.3942 0.9502 -3.6123
H -0.2854 -1.7643 -0.5472
C -0.7190 -0.7527 1.2887
C 1.7512 1.6591 -2.8398
C 0.3704 1.0726 -2.6680
O 0.4937 -0.0017 1.2757
H -0.0691 1.1978 2.8675
C -1.0569 -1.1010 -0.1498
H -0.3955 -1.7673 3.1863
H 0.2041 -2.6332 1.7643
C -1.2190 0.0981 -1.0733
H 1.0709 -0.1046 3.2738
H 1.6231 1.2923 2.3365
H 1.6499 2.6896 -3.1733
N 0.0513 0.7056 -1.4043
SMILES: CO[C@H](C)CCNC(C)=O